# Geometry, computed (gas phase, Å, at the energy minimum)

23
C11H11N
H -1.28 -1.51 -1.68
C -2.04 1.80 -3.52
H 3.42 -1.02 2.92
H 2.26 -0.30 4.04
C -0.51 0.38 1.05
C 2.67 -0.24 3.03
C 1.58 -0.38 2.00
C 0.63 -1.48 0.07
C 0.49 0.50 2.00
N -1.87 0.53 -1.55
H -1.34 1.08 1.05
C 1.64 -1.37 1.03
H -2.44 3.67 -4.74
C -0.46 -0.61 0.08
C -1.56 -0.76 -0.94
H 0.44 1.28 2.74
C -2.25 2.79 -4.18
C -1.77 0.59 -2.81
H -1.46 -0.27 -3.42
H 2.47 -2.05 1.01
H 0.69 -2.26 -0.68
H 3.17 0.73 2.94
H -2.47 -1.10 -0.44

Structure: C#C/C=N/Cc1ccc(C)cc1

36
C12H20N4
H -1.34 -3.22 2.40
C 0.26 0.58 1.38
H 0.13 -0.81 3.08
C -0.24 -1.18 -0.21
H 1.09 1.01 1.92
C 1.09 3.46 -1.41
H -0.99 -3.78 0.77
H -1.69 -0.42 -1.63
H -3.62 -1.71 -0.71
H -2.02 0.03 0.02
H 0.27 -0.33 -2.64
N 1.96 4.38 -1.00
C 2.42 2.41 0.00
H 3.48 4.22 0.34
H 0.91 1.23 -3.12
C 0.96 0.46 -2.36
C -1.66 -0.79 -0.60
C -1.28 -2.91 1.35
H 0.33 3.73 -2.12
C -2.60 -1.98 -0.44
H 0.16 -1.87 -0.95
H 1.71 -0.36 0.07
N 2.75 3.72 -0.14
H -0.47 1.38 1.23
N 0.59 1.02 -1.07
C -0.36 -0.62 2.13
C 1.33 2.20 -0.82
C -0.22 -1.82 1.18
H 2.96 1.76 0.66
N -2.62 -2.53 0.91
H 1.98 0.05 -2.35
C 0.68 0.03 -0.00
H 0.76 -2.28 1.34
H -1.41 -0.43 2.35
H -2.30 -2.79 -1.11
H -3.01 -1.84 1.55

Structure: CN(c1cn[nH]c1)[C@H]1CC[C@H]2CNCC[C@H]21

36
C12H20N4
H 0.49 -3.44 0.95
H -0.10 0.83 -2.00
H 3.35 -0.60 1.93
C 2.37 1.43 0.03
H -3.69 0.46 0.98
H -0.33 2.22 1.37
H 3.34 -1.21 0.27
C -3.40 0.26 -0.04
N -3.69 -0.57 -2.11
C -2.50 0.01 -2.04
H -1.21 0.72 1.74
H 2.81 2.12 0.75
C -2.26 0.57 -0.76
C -1.19 1.61 1.09
H 3.16 1.13 -0.66
H 1.49 -0.65 -1.24
C 0.83 -0.32 -0.42
N -4.22 -0.41 -0.89
C 1.19 2.06 -0.75
C 1.77 0.19 0.68
H 1.61 -2.93 -0.32
H 1.51 2.44 -1.72
H -2.09 2.20 1.30
H -1.87 0.02 -2.91
H 1.17 0.48 1.55
C 2.70 -0.92 1.12
H 0.76 2.90 -0.21
H 2.46 -2.76 1.97
H -0.57 -1.94 -0.76
C 0.12 0.95 -0.94
C 0.03 -1.53 0.05
C 1.02 -2.58 0.54
N -1.15 1.30 -0.32
H -0.64 -1.25 0.86
N 1.87 -2.03 1.60
H -5.13 -0.77 -0.70

Structure: CN(c1cn[nH]c1)[C@H]1CC[C@@H]2CNCC[C@H]21